# Deprotonation enthalpies of C=CCCC(CN)CS, calculated (gas phase, 298.15 K, machine-learned potential, ±2 kJ/mol)

| ion formed | atom | deprotonation enthalpy (kJ/mol) |
| --- | --- | --- |
| C=CCCC(CN)C[S-] | S | 1449.5 |